**Calculated proton affinities of CC(CS)C1CC1 (gas phase, 298.15 K, machine-learned potential, ±0.019 eV)**

ion formed	atom	proton affinity (eV)
CC(C[SH2+])C1CC1	S	8.487